# Computed tautomers (isolated molecules, 298.15 K, ±2 kJ/mol)

tautomer A	tautomer B	ΔH (A to B) (kJ/mol)	ΔG (A to B) (kJ/mol)
CC(C)(C)c1cc(CN)[nH]n1	CC(C)(C)c1cc(CN)n[nH]1	5.4	4.1
COC(=O)CC=Cc1cccc([N+](=O)[O-])c1	COC(O)=CC=Cc1cccc([N+](=O)[O-])c1	76.6	77.7
CCCOC(=O)C(O)OC(C)=O	C=C(O)OC(O)C(=O)OCCC	112.0	115.6
CCCOC(=O)C(O)OC(C)=O	CCCOC(O)=C(O)OC(C)=O	128.0	126.9
CCCOC(=O)C(O)OC(C)=O	C=C(O)OC(O)=C(O)OCCC	235.4	236.1
CCCOC(=O)C(O)OC(C)=O	C=C(O)OC(=O)C(O)OCCC	131.8	133.8